**Calculated electron affinities of radicals (gas phase, 298.15 K, ±1.9 kJ/mol)**

{"radical": "[S]N1CCN(Br)CC1", "anion": "[S-]N1CCN(Br)CC1", "electron_affinity_kj_per_mol": 153.4}
{"radical": "O=S(=O)([CH]O)NCO", "anion": "O=S(=O)([CH-]O)NCO", "electron_affinity_kj_per_mol": 183.3}
{"radical": "COC(=O)[CH]C(F)(F)F", "anion": "COC(=O)[CH-]C(F)(F)F", "electron_affinity_kj_per_mol": 259.7}
{"radical": "O=S(=O)(CO)[N]CO", "anion": "O=S(=O)(CO)[N-]CO", "electron_affinity_kj_per_mol": 355.0}
{"radical": "[O]CS(=O)(=O)NCO", "anion": "O=S(=O)(C[O-])NCO", "electron_affinity_kj_per_mol": 370.8}